Computed geometry (gas phase, Å, at the energy minimum)

15
C5H4F2O4
H -2.8517 -1.3422 0.6148
H 1.0657 0.5528 -2.3193
H -2.9354 0.4205 0.4220
C -0.4459 -0.3800 0.3678
O -0.7684 -0.5406 -0.7852
O 2.8815 -0.9982 -0.6050
F 2.8679 1.3383 -1.9880
C 1.9710 -0.2282 -0.4837
C 1.0319 -0.2956 0.7360
F 1.0847 1.9032 -0.8465
C -2.6489 -0.3867 1.0898
C 1.7033 0.8841 -1.5029
O -1.2485 -0.2852 1.4051
O 1.4547 -0.3351 1.8559
H -3.1620 -0.3071 2.0393
SMILES: COC(=O)C(=O)C(=O)C(F)F

33
C9H17N3O3S
C 2.2440 0.4064 -1.1984
H -0.8497 1.7819 -1.0373
H -2.7232 -0.0317 2.7483
N 2.8357 -1.4750 0.8275
N -3.7410 -0.6984 1.0646
H 0.1457 -0.6637 2.3120
O -1.1864 -0.7388 -0.0742
H 2.8344 -2.1857 1.5443
H 3.1701 0.5578 -0.6445
C 0.3323 1.4273 -2.7761
C -1.4056 0.0985 1.0502
H -2.1865 -1.6153 2.1001
H -0.3347 1.0009 2.6732
C -2.4741 -0.5988 1.8541
N 1.5332 -1.4547 0.2442
H -1.7950 1.0686 0.7278
C 0.9924 0.7962 0.9792
H 1.4699 -2.1109 -0.5269
H -0.0687 -1.0922 -1.6876
H -1.6073 0.6917 -2.1903
O -4.2645 -1.7954 0.9720
O -4.1759 0.3354 0.5806
H 1.9305 0.8156 1.5329
H 3.5476 -1.7208 0.1492
C -0.6569 0.9575 -1.7229
H 0.5443 0.6365 -3.4994
H -0.0601 2.2828 -3.3228
H 2.4286 -0.3528 -1.9660
C -0.1769 -0.2773 -0.9628
H 0.7902 1.8121 0.6377
C -0.1390 0.2905 1.8679
C 1.1667 -0.1133 -0.2344
S 1.8800 1.9651 -2.0223
SMILES: NN[C@]12CC[C@H](C[N+](=O)[O-])O[C@H]1CCSC2

33
C9H17N3O3S
C -0.1641 -0.5173 2.4529
O 1.1356 0.1216 -4.5546
C 0.2566 -2.2123 -0.0279
H -3.5156 0.7466 1.1024
C -0.0569 2.0396 -0.4327
H -2.9825 -0.3011 2.2362
C 0.5045 -0.7173 0.0616
N -2.6918 0.4283 1.5920
S -0.6407 -2.2512 2.6073
C -0.4104 0.0353 1.0420
H 0.2307 -3.9639 1.2430
H 0.3086 3.0674 -0.4693
H 1.8607 1.2383 -1.0089
N 1.6153 0.7162 -3.6050
H 1.5327 -0.5638 0.4270
H 0.9693 1.6358 1.4212
H -1.9962 -1.0916 0.4831
H 1.0018 2.5811 -2.9236
H 1.4812 -2.7942 1.6543
H -0.7614 0.0396 3.1737
C 0.4486 -2.9002 1.3162
C 0.8107 1.1600 -1.3177
H 0.9654 -2.6201 -0.7505
H -0.3057 1.3748 -3.1492
H -0.7422 -2.4075 -0.4205
C 0.6953 1.5491 -2.7700
O 2.7938 0.7029 -3.2837
H 0.8868 -0.4051 2.7277
O 0.4097 -0.1970 -1.2502
H -0.7276 2.0737 1.6262
H -1.0802 2.0218 -0.8087
N -1.7994 -0.1062 0.6067
C -0.0328 1.5166 0.9991
SMILES: NN[C@]12CC[C@H](C[N+](=O)[O-])O[C@@H]1CCSC2

33
C9H17N3O3S
O -2.8905 -2.4082 -2.9225
H -1.7710 3.7602 0.7327
N 3.0188 0.3604 0.8413
C 0.6259 0.4929 0.7493
H -0.2280 1.4403 2.5167
O -1.1777 -0.5020 -0.5983
H 3.3897 1.2700 1.0947
C 0.6029 1.5818 1.8263
C 0.4344 -0.8693 1.4080
H 1.4925 -2.2577 0.1303
H 1.5194 1.5273 2.4132
H -0.0501 1.0936 -1.2170
S 0.5487 3.2396 1.1177
H -1.8773 -2.9643 -0.8580
H 3.7328 -0.1178 0.3107
H -0.4247 -3.5009 -1.7568
C -0.5077 0.7120 -0.2927
O -0.9612 -1.7101 -3.6247
H -0.0155 -2.8821 0.7950
C -0.2569 -1.5391 -0.8969
N -1.6934 -2.2166 -2.7890
H -2.3977 1.6458 -0.5423
H -1.9663 1.3679 1.1326
C -1.0487 3.1153 0.2374
H 1.2085 -1.0173 2.1592
N 1.8799 0.4952 -0.0148
H 1.9275 1.3795 -0.5121
C 0.4644 -1.9950 0.3762
C -1.0628 -2.6562 -1.5057
C -1.5713 1.6870 0.1674
H -0.8801 3.5013 -0.7670
H 0.4665 -1.1721 -1.6275
H -0.5310 -0.8613 1.9164
SMILES: NN[C@]12CC[C@@H](C[N+](=O)[O-])O[C@H]1CCSC2

33
C9H17N3O3S
C -0.6906 0.5362 -0.6141
H -1.5429 -2.4802 -2.0277
O 1.8918 -2.4344 2.8970
C -0.0220 -0.8194 -0.3534
H -0.7060 -0.3161 2.2905
C -1.1040 1.1473 0.7368
H 3.0382 -0.4773 2.0632
H -2.6384 -0.3482 -0.9649
S -1.5731 -0.3509 -3.1079
H 0.8205 -2.5399 -1.2604
O 1.1613 -0.6939 0.4224
N -0.3117 2.6289 -1.6929
H -0.4580 -2.4082 -3.4137
N 1.5619 -1.3181 3.2598
H -2.1585 0.9441 0.9290
H 1.5746 1.2281 1.0107
C 0.3851 -1.5965 -1.5954
C -0.7856 -1.8714 -2.5255
C 1.1450 0.3107 1.4265
C -1.9434 0.3210 -1.4760
H 2.2603 0.6371 3.2426
H -0.9977 2.2271 0.6472
O 0.7912 -1.0748 4.1808
H -0.2400 1.3109 2.7244
N 0.2993 1.4119 -1.2492
C 2.1056 -0.1496 2.5103
H -0.6537 2.5244 -2.6437
H -2.4477 1.2747 -1.6264
C -0.2669 0.6018 1.8974
H 0.6811 0.9227 -2.0502
H 1.1711 -1.0585 -2.1272
H 0.4106 3.3345 -1.7061
H -0.7575 -1.4241 0.1963
SMILES: NN[C@]12CC[C@@H](C[N+](=O)[O-])O[C@@H]1CCSC2

25
C9H11F2N3
H -0.4121 -3.7517 -1.0057
C -0.1121 0.0401 0.6077
F 1.2262 -0.9533 -1.0054
C -1.4450 -0.6040 -2.0420
C 0.1463 -1.1900 -0.2017
H -0.6325 -0.4034 -2.7398
H 1.0447 2.8452 3.2550
H 0.8955 3.7402 1.7292
C 2.1360 1.2792 0.7667
C 3.3064 1.5143 0.5965
N -1.3309 0.3095 1.1279
C 0.3843 3.0802 2.4241
N -1.2645 1.4170 1.8148
H -0.5244 3.5456 2.7889
C -1.0313 -1.6667 -1.0307
H -1.8440 -1.8172 -0.3182
C -0.6977 -2.9840 -1.7202
N -0.0080 1.8658 1.7423
H -1.7283 0.3275 -1.5563
H 4.3394 1.6998 0.4347
H -2.3009 -0.9593 -2.6133
H -1.5687 -3.3342 -2.2716
C 0.7629 1.0368 0.9948
F 0.5398 -2.1873 0.6512
H 0.1190 -2.8502 -2.4286
SMILES: C#Cc1c(C(F)(F)C(C)C)nnn1C